Isomers (computed, isolated molecules, 298.15 K):

**C4H10N2S (±0.007 eV)**

isomer: enthalpy above the lowest of these (eV)
CSC/C=N\CN: 0.167
CSC/C=N/CN: 0.000

**C10H10ClNO2 (±0.03 eV)**

N#CCCC(O)(O)c1ccc(Cl)cc1: 0.000
O=C(Cc1ccc(Cl)cc1)/N=C/CO: 0.575

**C2H6N2OS2 (±0.014 eV)**

C[S@](=O)NC(N)=S: 0.000
CSNC(=S)NO: 1.270
CONC(=S)NS: 1.835

**C5H5NO (±0.007 eV)**

C#C[C@H]1N[C@@H]1C=O: 0.000
C#C[C@H]1N[C@H]1C=O: 0.027

**C6H13NOSi (±0.018 eV)**

CC(=O)N[C@H]1CC[C@H]1[SiH3]: 0.765
C[Si](C)(C)C1=NOCC1: 0.868
C[Si](C)(C)[N@]1C[C@H]1C=O: 0.000
C[Si](C)(C)[C@H]1N[C@@H]1C=O: 0.554
C[Si](C)(C)[C@H]1CN1C=O: 0.411

**C4H4BN3O2 (±0.02 eV)**

OB(O)C#Cc1ncn[nH]1: 1.288
N#Cc1cc(B(O)O)[nH]n1: 0.000

**C7H6N2O3 (±0.01 eV)**

O=[N+]([O-])/N=C\C=C\c1ccco1: 0.057
O=[N+]([O-])/N=C/C=C\c1ccco1: 0.084
O=[N+]([O-])/N=C\C=C/c1ccco1: 0.146
O=[N+]([O-])/N=C/C=C/c1ccco1: 0.000

**C9H11FN2O3S (±0.03 eV)**

CCO[C@](O)(/C=C/F)Cc1nnc(C=O)s1: 0.348
CCOc1nncc(F)c1SCC(=O)OC: 0.000